# Conformers (computed, isolated molecules, atoms numbered as in the SMILES, hydrogens last, ±0.4 kJ/mol)

## S[C@@H]1CC[C@@H]1c1ccccc1

{"conformer": "1", "shape": "H12-S1-C2-C3 60°; C4-C5-C6-C7 -19°", "delta_e_kj_per_mol": 0.00}
{"conformer": "2", "shape": "H12-S1-C2-C3 157°; C4-C5-C6-C7 -174°", "delta_e_kj_per_mol": 1.92}
{"conformer": "3", "shape": "H12-S1-C2-C3 -65°; C4-C5-C6-C7 20°", "delta_e_kj_per_mol": 5.20}
{"conformer": "4", "shape": "H12-S1-C2-C3 64°; C4-C5-C6-C7 -163°", "delta_e_kj_per_mol": 6.87}
{"conformer": "5", "shape": "H12-S1-C2-C3 -87°; C4-C5-C6-C7 166°", "delta_e_kj_per_mol": 7.11}

## S[C@@H]1CC[C@H]1c1ccccc1

{"conformer": "1", "shape": "H12-S1-C2-C3 53°; C4-C5-C6-C7 -134°", "delta_e_kj_per_mol": 0.00}
{"conformer": "2", "shape": "H12-S1-C2-C3 -78°; C4-C5-C6-C7 146°", "delta_e_kj_per_mol": 2.79}
{"conformer": "3", "shape": "H12-S1-C2-C3 170°; C4-C5-C6-C7 -149°", "delta_e_kj_per_mol": 11.19}
{"conformer": "4", "shape": "H12-S1-C2-C3 -70°; C4-C5-C6-C7 26°", "delta_e_kj_per_mol": 12.00}